# Heats of reaction, computed (isolated molecules, 298.15 K, machine-learned potential, ±0.02 eV)

reaction	type	ΔH (eV)	Gibbs energy of reaction (eV)	log10 K
COC1=CC1CCl + hydrogen bromide, Br → COC1(Br)CC1CCl	addition of hydrogen bromide to the C=C bond	-1.698	-1.182	20.0
COC1=CC1CCl + methane, C → chloromethane, CCl + COC1=CC1C	exchange of groups with methane	0.225	0.174	-2.9
COC1=CC1CCl + chlorine, ClCl → COC1=CC1C(Cl)Cl + hydrogen chloride, Cl	chlorination of a saturated carbon	-1.208	-1.177	19.9
COC1=CC1CCl + hydrogen chloride, Cl → COC1C(Cl)C1CCl	addition of hydrogen chloride to the C=C bond	-1.445	-0.956	16.2
COC1=CC1CCl + hydrogen bromide, Br → COC1C(Br)C1CCl	addition of hydrogen bromide to the C=C bond	-1.520	-1.033	17.5
COC1=CC1CCl + water, O → COC1C(O)C1CCl	addition of water to the C=C bond	-1.300	-0.776	13.1
COC1=CC1CCl → C=C1C=C1OC + hydrogen chloride, Cl	loss of hydrogen chloride	0.671	0.227	-3.8
COC1=CC1CCl + water, O → COC1=CC1CO + hydrogen chloride, Cl	exchange of chlorine for hydroxyl	0.288	0.311	-5.3